Computed effects of one substituent (gas phase, 298.15 K, machine-learned potential, ±2 kJ/mol)

Bond dissociation enthalpy

substituent: molecule, product, bond dissociation enthalpy (kJ/mol)
cyclopropyl: O=C(NCC1CC1)OCBr, [O]C(=O)NCC1CC1 + [CH2]Br, 366.0
carbamoyl: NC(=O)CNC(=O)OCBr, NC(=O)CNC([O])=O + [CH2]Br, 367.5
chloro: O=C(NCCl)OCBr, [O]C(=O)NCCl + [CH2]Br, 369.8
methoxy: COCNC(=O)OCBr, COCNC([O])=O + [CH2]Br, 367.4
ethyl: CCCNC(=O)OCBr, CCCNC([O])=O + [CH2]Br, 358.9
trifluoromethyl: O=C(NCC(F)(F)F)OCBr, [O]C(=O)NCC(F)(F)F + [CH2]Br, 361.2
methoxycarbonyl: COC(=O)CNC(=O)OCBr, COC(=O)CNC([O])=O + [CH2]Br, 364.3
benzyl: O=C(NCCc1ccccc1)OCBr, [O]C(=O)NCCc1ccccc1 + [CH2]Br, 365.3
acetamido: CC(=O)NCNC(=O)OCBr, CC(=O)NCNC([O])=O + [CH2]Br, 369.2
formyl: O=CCNC(=O)OCBr, [O]C(=O)NCC=O + [CH2]Br, 362.3
acetyl: CC(=O)CNC(=O)OCBr, CC(=O)CNC([O])=O + [CH2]Br, 359.4
dimethylamino: CN(C)CNC(=O)OCBr, CN(C)CNC([O])=O + [CH2]Br, 364.4

propynyl: [C-]#[N+]CC#CC, [C-]#[N+][CH]C#CC + [H], 349.5
dihydroxyboryl: [C-]#[N+]CB(O)O, [C-]#[N+][CH]B(O)O + [H], 378.3
benzyl: [C-]#[N+]CCc1ccccc1, [C-]#[N+][CH]Cc1ccccc1 + [H], 393.5
bromo: [C-]#[N+]CBr, [C-]#[N+][CH]Br + [H], 387.5
acetoxy: [C-]#[N+]COC(C)=O, [C-]#[N+][CH]OC(C)=O + [H], 389.6
dimethylamino: [C-]#[N+]CN(C)C, [C-]#[N+][CH]N(C)C + [H], 371.2
carboxy: [C-]#[N+]CC(=O)O, [C-]#[N+][CH]C(=O)O + [H], 375.5
4-nitrophenyl: [C-]#[N+]Cc1ccc([N+](=O)[O-])cc1, [C-]#[N+][CH]c1ccc([N+](=O)[O-])cc1 + [H], 345.1
methylthio: [C-]#[N+]CSC, [C-]#[N+][CH]SC + [H], 365.9
chloromethyl: [C-]#[N+]CCCl, [C-]#[N+][CH]CCl + [H], 393.1
2-furyl: [C-]#[N+]Cc1ccco1, [C-]#[N+][CH]c1ccco1 + [H], 336.5
cyanomethyl: [C-]#[N+]CCC#N, [C-]#[N+][CH]CC#N + [H], 396.1

Deprotonation enthalpy

substituent: molecule, product, deprotonation enthalpy (kJ/mol)
carbamoyl: CC(C)(C)COCC(N)=O, CC(C)(C)CO[CH-]C(N)=O, 1572.2
methoxycarbonyl: COC(=O)COCC(C)(C)C, COC(=O)[CH-]OCC(C)(C)C, 1547.9
nitro: CC(C)(C)COC[N+](=O)[O-], CC(C)(C)CO[CH-][N+](=O)[O-], 1489.0
cyano: CC(C)(C)COCC#N, CC(C)(C)CO[CH-]C#N, 1560.1
carboxy: CC(C)(C)COCC(=O)O, CC(C)(C)CO[CH-]C(=O)O, 1535.2
formyl: CC(C)(C)COCC=O, CC(C)(C)CO[CH-]C=O, 1507.6
acetyl: CC(=O)COCC(C)(C)C, CC(=O)[CH-]OCC(C)(C)C, 1521.6
methylsulfonyl: CC(C)(C)COCS(C)(=O)=O, CC(C)(C)CO[CH-]S(C)(=O)=O, 1537.4